Bond dissociation enthalpy by substituent (computed, isolated molecules, 298.15 K, from a machine-learned potential, ±0.02 eV)

| substituent | molecule | product | bond dissociation enthalpy (eV) |
| --- | --- | --- | --- |
| 2-oxopropyl | CC(=O)CCC(N)O | CC(=O)CCC([NH])O + [H] | 4.375 |
| tert-butyl | CC(C)(C)CC(N)O | CC(C)(C)CC([NH])O + [H] | 4.378 |
| benzyl | NC(O)CCc1ccccc1 | [NH]C(O)CCc1ccccc1 + [H] | 4.381 |
| trimethylsilyl | C[Si](C)(C)CC(N)O | C[Si](C)(C)CC([NH])O + [H] | 4.382 |
| cyclopropyl | NC(O)CC1CC1 | [NH]C(O)CC1CC1 + [H] | 4.401 |
| H | CC(N)O | CC([NH])O + [H] | 4.402 |
| silyl | NC(O)C[SiH3] | [NH]C(O)C[SiH3] + [H] | 4.410 |
| isopropyl | CC(C)CC(N)O | CC(C)CC([NH])O + [H] | 4.410 |
| ethyl | CCCC(N)O | CCCC([NH])O + [H] | 4.411 |
| chloromethyl | NC(O)CCCl | [NH]C(O)CCCl + [H] | 4.413 |
| aminomethyl | NCCC(N)O | [NH]C(O)CCN + [H] | 4.414 |
| allyl | C=CCCC(N)O | C=CCCC([NH])O + [H] | 4.416 |
| methylsulfonyl | CS(=O)(=O)CC(N)O | CS(=O)(=O)CC([NH])O + [H] | 4.416 |
| methoxymethyl | COCCC(N)O | COCCC([NH])O + [H] | 4.419 |
| vinyl | C=CCC(N)O | C=CCC([NH])O + [H] | 4.420 |
| 4-fluorophenyl | NC(O)Cc1ccc(F)cc1 | [NH]C(O)Cc1ccc(F)cc1 + [H] | 4.420 |
| 4-pyridyl | NC(O)Cc1ccncc1 | [NH]C(O)Cc1ccncc1 + [H] | 4.422 |
| 4-(trifluoromethyl)phenyl | NC(O)Cc1ccc(C(F)(F)F)cc1 | [NH]C(O)Cc1ccc(C(F)(F)F)cc1 + [H] | 4.423 |
| 4-nitrophenyl | NC(O)Cc1ccc([N+](=O)[O-])cc1 | [NH]C(O)Cc1ccc([N+](=O)[O-])cc1 + [H] | 4.425 |
| 4-cyanophenyl | N#Cc1ccc(CC(N)O)cc1 | N#Cc1ccc(CC([NH])O)cc1 + [H] | 4.425 |
| dimethylphosphino | CP(C)CC(N)O | CP(C)CC([NH])O + [H] | 4.428 |
| fluoromethyl | NC(O)CCF | [NH]C(O)CCF + [H] | 4.430 |
| propynyl | CC#CCC(N)O | CC#CCC([NH])O + [H] | 4.434 |
| cyanomethyl | N#CCCC(N)O | N#CCCC([NH])O + [H] | 4.434 |
| difluoromethyl | NC(O)CC(F)F | [NH]C(O)CC(F)F + [H] | 4.436 |
| carbamoyl | NC(=O)CC(N)O | [NH]C(O)CC(N)=O + [H] | 4.436 |
| dimethylamino | CN(C)CC(N)O | CN(C)CC([NH])O + [H] | 4.437 |
| 2-hydroxyethyl | NC(O)CCCO | [NH]C(O)CCCO + [H] | 4.439 |
| acetoxy | CC(=O)OCC(N)O | CC(=O)OCC([NH])O + [H] | 4.444 |
| formyl | NC(O)CC=O | [NH]C(O)CC=O + [H] | 4.446 |
| carboxymethyl | NC(O)CCC(=O)O | [NH]C(O)CCC(=O)O + [H] | 4.446 |
| methoxy | COCC(N)O | COCC([NH])O + [H] | 4.447 |
| carboxy | NC(O)CC(=O)O | [NH]C(O)CC(=O)O + [H] | 4.456 |
| methoxycarbonyl | COC(=O)CC(N)O | COC(=O)CC([NH])O + [H] | 4.459 |
| acetyl | CC(=O)CC(N)O | CC(=O)CC([NH])O + [H] | 4.461 |
| chloro | NC(O)CCl | [NH]C(O)CCl + [H] | 4.462 |
| cyano | N#CCC(N)O | N#CCC([NH])O + [H] | 4.465 |
| trifluoromethoxy | NC(O)COC(F)(F)F | [NH]C(O)COC(F)(F)F + [H] | 4.469 |
| hydroxymethyl | NC(O)CCO | [NH]C(O)CCO + [H] | 4.470 |
| nitro | NC(O)C[N+](=O)[O-] | [NH]C(O)C[N+](=O)[O-] + [H] | 4.488 |